Calculated conformers (isolated molecules, atoms numbered as in the SMILES, hydrogens last, machine-learned potential, ±0.4 kJ/mol):

C[Si](C)(C)CNC(=O)[C@@H](N)c1ccc(Cl)cc1:

conformer: shape, energy above the lowest (kJ/mol)
- 1: C1-Si2-C5-N6 -180°; Si2-C5-N6-C7 91°; C5-N6-C7-O8 9°; N6-C7-C9-N10 -26°; C7-C9-N10-H31 -71°, 0.00
- 2: C1-Si2-C5-N6 -173°; Si2-C5-N6-C7 -147°; C5-N6-C7-O8 4°; N6-C7-C9-N10 -23°; C7-C9-N10-H31 171°, 8.26
- 3: C1-Si2-C5-N6 -53°; Si2-C5-N6-C7 98°; C5-N6-C7-O8 -1°; N6-C7-C9-N10 15°; C7-C9-N10-H31 -159°; hydrogen bond N6-H···N10 2.13 Å, 11.92
- 4: C1-Si2-C5-N6 55°; Si2-C5-N6-C7 140°; C5-N6-C7-O8 -3°; N6-C7-C9-N10 12°; C7-C9-N10-H31 -158°; hydrogen bond N6-H···N10 2.12 Å, 13.72

C[Si](C)(C)CNC(=O)[C@@H](N)c1ccc(F)cc1:

- 1: C1-Si2-C5-N6 180°; Si2-C5-N6-C7 92°; C5-N6-C7-O8 10°; N6-C7-C9-N10 -25°; C7-C9-N10-H31 -71°, 0.00
- 2: C1-Si2-C5-N6 63°; Si2-C5-N6-C7 94°; C5-N6-C7-O8 4°; N6-C7-C9-N10 -145°; C7-C9-N10-H31 -37°, 7.87
- 3: C1-Si2-C5-N6 -53°; Si2-C5-N6-C7 -146°; C5-N6-C7-O8 3°; N6-C7-C9-N10 -23°; C7-C9-N10-H31 -72°, 8.10
- 4: C1-Si2-C5-N6 -60°; Si2-C5-N6-C7 -98°; C5-N6-C7-O8 -10°; N6-C7-C9-N10 148°; C7-C9-N10-H31 32°, 8.59